Giraffe cut from zinc oxide, Zn15O15, heated, 1.5 ps at each temperature, computed

| temperature (K) | bonds left from before heating | pieces | outcome |
| --- | --- | --- | --- |
| 300 | 97% | 1 | bends but holds |
| 700 | 97% | 1 | bends but holds |
| 1100 | 86% | 1 | bends but holds |
| 1600 | 86% | 1 | bends but holds |
| 2200 | 73% | 1 | rearranges |

Rocket cut from silicon, H44Si38, heated, 1.5 ps at each temperature

temperature (K),bonds left from before heating,pieces,outcome
300,100%,1,holds its shape
700,100%,1,holds its shape
1100,100%,1,holds its shape
1600,100%,1,bends but holds
2200,100%,1,holds its shape